Conformers, calculated (gas phase, atoms numbered as in the SMILES, hydrogens last, machine-learned potential, ±0.1 kcal/mol)

**CC(=O)[C@@H]1CCN(O)C(=O)C1**

conformer: shape | energy above the lowest (kcal/mol)
- 1: C1-C2-C4-C5 -170°; C6-N7-O8-H20 163°; hydrogen bond O8-H···O10 1.91 Å | 0.00
- 2: C1-C2-C4-C5 -87°; C6-N7-O8-H20 158°; hydrogen bond O8-H···O10 1.90 Å | 0.04
- 3: C1-C2-C4-C5 164°; C6-N7-O8-H20 -165°; hydrogen bond O8-H···O10 1.91 Å | 0.06
- 4: C1-C2-C4-C5 -84°; C6-N7-O8-H20 -154°; hydrogen bond O8-H···O10 1.91 Å | 0.50
- 5: C1-C2-C4-C5 82°; C6-N7-O8-H20 159°; hydrogen bond O8-H···O10 1.91 Å | 1.30

**CC(=O)[C@@H]1CCNC(=O)C1**

conformer: shape; energy above the lowest (kcal/mol)
- 1: C1-C2-C4-C5 -174°; 0.00
- 2: C1-C2-C4-C5 163°; 0.21
- 3: C1-C2-C4-C5 -85°; 0.77
- 4: C1-C2-C4-C5 81°; 1.31

**CC(=O)N1CC[C@@H](C(=O)O)CC1=O**

conformer: shape | energy above the lowest (kcal/mol)
- 1: C1-C2-N4-C5 177°; C6-C7-C8-O9 106°; C7-C8-O10-H22 178° | 0.00
- 2: C1-C2-N4-C5 179°; C6-C7-C8-O9 97°; C7-C8-O10-H22 177° | 0.58
- 3: C1-C2-N4-C5 -173°; C6-C7-C8-O9 -121°; C7-C8-O10-H22 180° | 0.94
- 4: C1-C2-N4-C5 -172°; C6-C7-C8-O9 22°; C7-C8-O10-H22 -176° | 1.03
- 5: C1-C2-N4-C5 173°; C6-C7-C8-O9 -12°; C7-C8-O10-H22 178° | 1.09

**CC(=O)N1CC[C@@H](C(F)(F)F)CC1=O**

- 1: C1-C2-N4-C5 -172°; C6-C7-C8-F9 -61° | 0.00
- 2: C1-C2-N4-C5 178°; C6-C7-C8-F9 -61° | 0.37
- 3: C1-C2-N4-C5 -175°; C6-C7-C8-F9 64° | 0.95

**CC(=O)N1CC[C@@H](C=O)CC1=O**

- 1: C1-C2-N4-C5 -172°; C6-C7-C8-O9 115° | 0.00
- 2: C1-C2-N4-C5 179°; C6-C7-C8-O9 4° | 0.38
- 3: C1-C2-N4-C5 -175°; C6-C7-C8-O9 123° | 1.19
- 4: C1-C2-N4-C5 -179°; C6-C7-C8-O9 -113° | 1.75

**CC(=O)N1CC[C@@H](Cl)CC1=O**

conformer: shape; energy above the lowest (kcal/mol)
- 1: C1-C2-N4-C5 175°; 0.00
- 2: C1-C2-N4-C5 -172°; 0.08
- 3: C1-C2-N4-C5 178°; 1.39
- 4: C1-C2-N4-C5 -175°; 1.66